## Enthalpies of isomers, calculated (gas phase, 298.15 K)

### C18H25N3O (±0.9 kcal/mol)

{"isomer": "C#CCC(C)(C)/C(=C/c1cccnn1)[C@@H]1CCC[C@@]1(N)OC", "enthalpy_above_the_lowest_of_these_kcal_per_mol": 86.0}
{"isomer": "O/N=C/[C@@H]1CCCCC[C@@H]1/N=C/c1ccc2c(n1)CCCC2", "enthalpy_above_the_lowest_of_these_kcal_per_mol": 41.1}
{"isomer": "Cc1ccccc1/N=N/[C@@H]1C[C@H]2C[C@@H](C)C[C@]23CNC[C@@H]3O1", "enthalpy_above_the_lowest_of_these_kcal_per_mol": 35.4}
{"isomer": "C[C@@H]1CCC[C@@H]2C[C@@H](Oc3cccc(NN)c3)CC[C@]21C#N", "enthalpy_above_the_lowest_of_these_kcal_per_mol": 16.6}
{"isomer": "Cc1ncccc1[C@@H](O)[C@@H]1CCc2cn(C(C)(C)C)nc2C1", "enthalpy_above_the_lowest_of_these_kcal_per_mol": 3.9}
{"isomer": "O=C(Nc1cccnn1)[C@@H]1CC[C@@]23CCCC[C@@H]2CC[C@H]3C1", "enthalpy_above_the_lowest_of_these_kcal_per_mol": 0.0}

### C10H12FN (±0.2 kcal/mol)

{"isomer": "CC[C@@H]1N[C@H]1c1ccc(F)cc1", "enthalpy_above_the_lowest_of_these_kcal_per_mol": 0.2}
{"isomer": "CC[C@@H]1N[C@@H]1c1ccc(F)cc1", "enthalpy_above_the_lowest_of_these_kcal_per_mol": 0.0}

### C10H12O3 (±0.2 kcal/mol)

{"isomer": "COC(=O)[C@H]1C=C[C@H]([C@@H]2CO2)C=C1", "enthalpy_above_the_lowest_of_these_kcal_per_mol": 0.1}
{"isomer": "COC(=O)[C@H]1C=C[C@@H]([C@@H]2CO2)C=C1", "enthalpy_above_the_lowest_of_these_kcal_per_mol": 0.0}

### C9H9NO2 (±0.5 kcal/mol)

{"isomer": "C=Cc1cnccc1C(=O)OC", "enthalpy_above_the_lowest_of_these_kcal_per_mol": 16.3}
{"isomer": "C=Cc1ccc(C(=O)OC)nc1", "enthalpy_above_the_lowest_of_these_kcal_per_mol": 14.2}
{"isomer": "C=Cc1cccc(C(=O)OC)n1", "enthalpy_above_the_lowest_of_these_kcal_per_mol": 12.3}
{"isomer": "O=C(O)c1cnccc1C1CC1", "enthalpy_above_the_lowest_of_these_kcal_per_mol": 12.2}
{"isomer": "CC(=O)c1ccncc1C(C)=O", "enthalpy_above_the_lowest_of_these_kcal_per_mol": 8.4}
{"isomer": "C=Cc1cccc(OC(C)=O)n1", "enthalpy_above_the_lowest_of_these_kcal_per_mol": 6.8}
{"isomer": "O=C(O)c1cccc(C2CC2)n1", "enthalpy_above_the_lowest_of_these_kcal_per_mol": 4.6}
{"isomer": "CC(=O)c1cccc(C(C)=O)n1", "enthalpy_above_the_lowest_of_these_kcal_per_mol": 0.0}

### C8H11FO (±0.5 kcal/mol)

{"isomer": "C=CC(C=C)OC/C=C\\F", "enthalpy_above_the_lowest_of_these_kcal_per_mol": 22.6}
{"isomer": "C=C/C=C/CO[C@@H](F)C=C", "enthalpy_above_the_lowest_of_these_kcal_per_mol": 10.1}
{"isomer": "C=C[C@@H](C=O)C[C@H](F)C=C", "enthalpy_above_the_lowest_of_these_kcal_per_mol": 0.0}

### C11H13NO2 (±0.6 kcal/mol)

{"isomer": "C=Cc1cccc(NC(=O)COC)c1", "enthalpy_above_the_lowest_of_these_kcal_per_mol": 28.5}
{"isomer": "O=C(CO)Nc1cccc(C2CC2)c1", "enthalpy_above_the_lowest_of_these_kcal_per_mol": 26.2}
{"isomer": "O=C(CC1CC1)Nc1cccc(O)c1", "enthalpy_above_the_lowest_of_these_kcal_per_mol": 22.9}
{"isomer": "CCc1cccc(NC(=O)CC=O)c1", "enthalpy_above_the_lowest_of_these_kcal_per_mol": 8.3}
{"isomer": "CC(=O)CC(=O)Nc1cccc(C)c1", "enthalpy_above_the_lowest_of_these_kcal_per_mol": 0.2}
{"isomer": "CCC(=O)Nc1cccc(C(C)=O)c1", "enthalpy_above_the_lowest_of_these_kcal_per_mol": 0.0}